Computed proton affinities (gas phase, 298.15 K, machine-learned potential, ±1.9 kJ/mol)

O=[N+]([O-])C1CSCS1:

ion formed: atom; proton affinity (kJ/mol)
- O=[N+]([O-])C1C[SH+]CS1: S; 796.5
- O=[N+]([O-])C1CSC[SH+]1: S; 764.7

C=Cc1ccc(S)[nH]1:

- C=Cc1ccc([SH2+])[nH]1: S; 779.9

O=C1CCCCC1S:

- [OH+]=C1CCCCC1S: O; 853.7
- O=C1CCCCC1[SH2+]: S; 810.5

O=C(CO)NC[N+](=O)[O-]:

- O=[N+]([O-])CNC(=[OH+])CO: O; 835.4

OCCC=NCCO:

- OCCC=[NH+]CCO: N; 965.2